Deprotonation enthalpies of NC(=O)CCCCS, computed (isolated molecules, 298.15 K, from a machine-learned potential, ±0.5 kcal/mol)

ion formed	atom	deprotonation enthalpy (kcal/mol)
NC(=O)CCCC[S-]	S	340.2
[NH-]C(=O)CCCCS	N	351.9
NC(=O)[CH-]CCCS	C	363.8